Distorted molecules, calculated positions (Å), displacements from the relaxed shape (Å), forces (eV/Å, ±0.009) and work on the way back, half of force times distance (eV). Atoms in the order of the SMILES, hydrogens last

# C#CCCNC(=O)[C@@H](N)Cc1ccccc1

{"atoms": ["C", "C", "C", "C", "N", "C", "O", "C", "N", "C", "C", "C", "C", "C", "C", "C", "H", "H", "H", "H", "H", "H", "H", "H", "H", "H", "H", "H", "H", "H", "H", "H"],
 "positions": [[-0.16, -3.25, -0.53], [-0.28, -2.82, 0.68], [-0.45, -2.19, 1.91], [0.9, -1.61, 2.37], [1.5, -0.7, 1.61], [1.03, 0.62, 1.6], [0.22, 1.11, 2.44], [1.52, 1.55, 0.51], [2.32, 0.76, -0.51], [0.44, 2.36, -0.07], [-0.51, 1.58, -0.9], [-1.6, 0.91, -0.2], [-2.44, 0.11, -0.92], [-2.27, -0.11, -2.28], [-1.33, 0.61, -3.01], [-0.38, 1.38, -2.24], [-0.09, -3.67, -1.44], [-1.07, -1.42, 1.87], [-0.79, -2.94, 2.64], [0.76, -1.19, 3.42], [1.66, -2.57, 2.43], [2.08, -0.93, 0.73], [2.21, 2.18, 1.05], [3.06, 1.35, -0.97], [1.74, 0.43, -1.18], [0.91, 3.23, -0.69], [0.03, 2.84, 0.77], [-1.68, 0.99, 0.92], [-3.27, -0.45, -0.4], [-3.04, -0.69, -2.81], [-1.15, 0.5, -4.04], [0.39, 1.92, -2.74]],
 "displacements": [[0.05, -0.03, -0.01], [0.05, -0.05, 0.08], [-0.02, 0.01, -0.03], [-0.02, 0.07, -0.07], [0.03, -0.03, 0.04], [0.01, 0.03, 0.0], [-0.01, 0.1, 0.0], [-0.06, 0.04, 0.0], [-0.02, 0.01, -0.03], [-0.01, -0.02, -0.01], [0.03, 0.02, -0.05], [-0.01, 0.02, 0.02], [0.02, 0.02, 0.02], [0.04, -0.06, 0.04], [-0.05, -0.01, -0.05], [0.02, -0.04, 0.0], [0.03, -0.06, 0.06], [0.07, -0.06, -0.05], [0.03, 0.0, 0.01], [-0.03, 0.05, -0.01], [0.03, -0.07, -0.08], [0.01, -0.02, -0.07], [-0.07, 0.01, 0.02], [0.04, 0.0, -0.03], [0.03, 0.02, 0.02], [0.02, 0.09, 0.01], [0.08, -0.03, 0.0], [0.03, -0.02, 0.07], [0.0, -0.03, 0.03], [-0.05, -0.02, 0.07], [0.01, -0.02, -0.01], [0.0, -0.03, 0.01]],
 "forces": [[-0.85, 3.48, 9.25], [0.52, -3.19, -9.15], [2.93, -2.43, 2.31], [0.48, -5.26, 4.6], [1.88, 4.7, -4.69], [-1.53, -0.1, 1.4], [1.7, -1.66, -1.36], [2.52, -2.58, -0.94], [2.81, 2.42, 2.87], [0.73, 2.7, -1.89], [-1.69, -0.86, 1.91], [1.21, 0.62, 0.71], [-1.38, -1.4, 0.91], [-1.1, 0.51, -1.31], [1.49, 0.25, 2.78], [-1.23, -0.38, -1.69], [0.26, -1.32, -2.81], [-3.24, 3.34, -0.27], [0.09, 0.49, 0.0], [0.22, -0.66, -1.22], [-1.79, 2.26, 0.24], [-1.32, 0.56, 1.91], [0.54, 0.56, 0.07], [-1.21, -0.75, 0.71], [-2.15, -1.12, -2.57], [-0.69, -1.67, 0.85], [-1.17, 0.48, 0.67], [0.02, 0.15, -1.4], [1.15, 0.81, -0.66], [0.55, 0.01, 0.2], [-0.15, -0.13, -1.03], [0.42, 0.19, -0.38]],
 "work": [[0.12], [0.27], [0.08], [0.35], [0.14], [0.01], [0.09], [0.13], [0.06], [0.02], [0.08], [-0.01], [0.02], [0.06], [0.11], [0.0], [0.04], [0.21], [0.0], [0.01], [0.12], [0.08], [0.02], [0.03], [0.07], [0.08], [0.05], [0.05], [0.02], [0.01], [-0.01], [0.0]]}

Sum of the work: 2.32 eV. Energy above the relaxed shape: 2.36 eV

# COO/C=C/C(N)=O

{"atoms": ["C", "O", "O", "C", "C", "C", "N", "O", "H", "H", "H", "H", "H", "H", "H"],
 "positions": [[0.36, -2.72, 1.3], [-0.51, -1.76, 1.15], [0.0, -0.4, 1.88], [0.09, 0.69, 0.9], [-0.35, 0.79, -0.44], [-0.08, 1.96, -0.95], [-0.44, 1.95, -2.25], [0.49, 3.01, -0.44], [1.47, -2.46, 0.92], [0.17, -3.47, 0.92], [0.48, -2.86, 2.36], [0.39, 1.46, 1.47], [-0.5, -0.15, -0.77], [-0.99, 1.2, -2.57], [-0.5, 2.81, -2.86]],
 "displacements": [[-0.06, -0.07, 0.04], [0.02, -0.14, 0.09], [-0.01, 0.08, 0.1], [0.0, 0.11, -0.06], [-0.11, 0.13, -0.11], [-0.04, 0.0, 0.05], [0.01, -0.04, 0.06], [0.03, 0.08, 0.02], [0.09, -0.07, 0.11], [0.17, 0.04, 0.17], [-0.06, 0.0, 0.04], [-0.1, 0.03, -0.02], [0.15, 0.03, 0.1], [0.04, -0.07, 0.1], [-0.04, -0.08, -0.1]],
 "forces": [[9.47, 12.09, 8.05], [-3.01, 4.57, -1.36], [0.0, 0.07, -3.37], [-2.8, -4.84, -1.57], [1.95, -4.32, 10.37], [2.7, 8.99, -3.02], [-0.09, 2.97, -2.59], [-1.94, -3.51, -1.06], [-2.1, -0.27, 0.51], [-4.52, -13.14, -7.2], [0.44, -0.71, 0.58], [1.23, 2.97, 1.76], [-1.18, -2.55, -2.3], [-0.57, -0.82, -0.37], [0.41, -1.5, 1.56]],
 "work": [[0.55], [0.41], [0.17], [0.22], [0.96], [0.13], [0.14], [0.18], [0.06], [1.26], [0.0], [0.03], [0.24], [0.0], [0.03]]}

Sum of the work: 4.37 eV. Energy above the relaxed shape: 4.26 eV

# N#CCC(=O)O/N=C\Oc1ccccc1

{"atoms": ["N", "C", "C", "C", "O", "O", "N", "C", "O", "C", "C", "C", "C", "C", "C", "H", "H", "H", "H", "H", "H", "H", "H"],
 "positions": [[4.18, -0.65, 1.35], [3.4, -1.14, 2.06], [2.67, -1.83, 3.34], [1.41, -2.32, 2.66], [0.83, -3.22, 3.13], [0.79, -1.52, 1.63], [-0.4, -1.97, 1.15], [-0.69, -1.02, 0.22], [0.08, -0.08, -0.18], [-0.69, 0.64, -0.96], [-2.07, 1.14, -0.75], [-2.53, 2.05, -1.71], [-1.85, 2.56, -2.86], [-0.61, 2.24, -2.93], [-0.07, 1.16, -2.1], [2.18, -0.98, 3.99], [3.21, -2.38, 3.8], [-1.46, -1.62, -0.55], [-2.84, 0.6, -0.09], [-3.78, 2.21, -1.53], [-2.44, 3.09, -3.66], [0.25, 2.61, -3.81], [1.0, 0.87, -2.16]],
 "displacements": [[0.0, 0.1, -0.08], [-0.05, 0.03, -0.16], [0.11, -0.13, 0.09], [0.13, -0.02, -0.04], [0.07, 0.06, -0.01], [-0.03, 0.0, -0.07], [-0.01, 0.05, 0.0], [0.08, 0.21, 0.0], [0.18, 0.06, 0.0], [0.06, -0.06, 0.11], [0.01, 0.1, 0.17], [0.12, 0.12, 0.12], [0.04, 0.1, 0.0], [-0.06, 0.12, 0.06], [-0.1, -0.07, -0.01], [-0.11, -0.08, 0.06], [0.14, 0.1, -0.02], [0.22, -0.12, -0.25], [-0.18, -0.05, 0.01], [-0.09, 0.01, 0.2], [-0.1, -0.06, -0.1], [0.2, 0.07, -0.03], [-0.07, -0.08, 0.0]],
 "forces": [[-0.4, -0.11, -0.26], [0.28, -0.7, 3.36], [-7.77, 12.02, -9.55], [-1.91, 0.07, 0.02], [-1.0, -1.98, 0.42], [4.18, -0.01, 2.72], [-0.82, 2.89, -2.45], [-3.0, -9.2, 0.99], [1.18, -0.36, 1.42], [-2.51, 5.55, -4.45], [0.68, -1.54, -0.24], [-4.88, -0.6, 1.07], [-6.01, 1.64, 0.36], [8.72, -2.76, -2.54], [0.9, 1.28, 0.78], [1.57, -1.42, -1.11], [6.61, -7.57, 5.62], [1.55, 2.43, 2.05], [1.6, 1.27, -0.76], [3.79, -0.02, -0.99], [1.01, -0.29, 1.39], [-3.02, -0.97, 2.5], [-0.76, 0.36, -0.35]],
 "work": [[0.0], [0.29], [1.64], [0.13], [0.1], [0.16], [-0.08], [1.09], [-0.1], [0.49], [0.09], [0.26], [0.04], [0.5], [0.09], [0.06], [-0.03], [0.23], [0.18], [0.27], [0.11], [0.37], [-0.01]]}

Sum of the work: 5.88 eV. Energy above the relaxed shape: 5.95 eV

# N=C(CC(F)(F)F)OC(F)(F)F

{"atoms": ["N", "C", "C", "C", "F", "F", "F", "O", "C", "F", "F", "F", "H", "H", "H"],
 "positions": [[0.8, 1.23, -0.58], [0.05, 0.49, -0.34], [-1.11, 0.6, 0.39], [-0.88, 0.3, 1.86], [-1.97, 0.18, 2.74], [-0.32, -0.72, 2.03], [-0.13, 1.18, 2.3], [0.14, -0.86, -0.8], [1.34, -1.12, -1.63], [1.21, -2.67, -1.94], [2.37, -1.08, -0.89], [1.29, -0.42, -2.71], [0.6, 2.23, -0.23], [-1.61, 1.47, 0.36], [-1.99, -0.43, 0.0]],
 "displacements": [[-0.1, -0.03, 0.13], [-0.01, 0.12, 0.1], [0.07, 0.13, -0.01], [0.0, 0.01, -0.01], [0.03, -0.16, 0.15], [-0.04, 0.16, -0.09], [-0.06, -0.08, -0.02], [-0.03, 0.05, 0.12], [0.07, 0.14, 0.03], [0.09, -0.13, 0.02], [-0.03, 0.04, 0.09], [-0.07, 0.15, 0.07], [-0.06, 0.09, 0.03], [0.03, 0.02, 0.07], [-0.09, -0.13, -0.12]],
 "forces": [[13.93, 16.64, -3.97], [-10.33, -14.58, 1.61], [-7.05, -6.28, 2.13], [-6.34, 2.65, -1.51], [-0.2, 1.29, -1.48], [4.93, -10.08, 0.65], [3.14, 5.94, 2.7], [2.46, -0.62, -1.96], [-4.85, -4.23, 2.25], [0.19, 4.69, 0.26], [1.43, 0.73, -0.46], [0.96, -0.53, 0.0], [0.74, -2.15, -0.71], [-1.61, 3.11, -0.63], [2.62, 3.41, 1.14]],
 "work": [[1.2], [0.74], [0.67], [-0.02], [0.22], [0.93], [0.36], [0.17], [0.43], [0.29], [0.03], [0.07], [0.13], [0.02], [0.41]]}

Sum of the work: 5.65 eV. Energy above the relaxed shape: 5.58 eV

# NCc1ccc([SiH3])cc1

{"atoms": ["N", "C", "C", "C", "C", "C", "Si", "C", "C", "H", "H", "H", "H", "H", "H", "H", "H", "H", "H", "H"],
 "positions": [[3.32, -0.35, -0.09], [2.49, 0.65, 0.25], [0.96, 0.24, 0.1], [0.57, -0.7, 0.84], [-0.55, -1.11, 0.4], [-1.74, -0.26, 0.0], [-3.49, -0.48, 0.12], [-1.32, 1.17, -0.57], [0.11, 1.28, -0.48], [3.17, -0.74, -1.12], [4.05, -0.34, -0.02], [2.69, 1.07, 1.3], [2.69, 1.45, -0.73], [1.22, -1.64, 1.02], [-1.2, -2.04, 0.92], [-3.94, -1.22, 1.26], [-4.28, 0.6, -0.17], [-3.87, -1.47, -1.3], [-1.88, 1.73, -0.82], [0.46, 2.18, -0.93]],
 "displacements": [[-0.02, 0.14, 0.02], [-0.03, -0.04, 0.08], [-0.09, -0.13, 0.01], [0.01, 0.14, 0.24], [0.25, 0.0, -0.16], [-0.02, -0.07, -0.02], [0.05, 0.09, 0.17], [-0.11, 0.16, -0.09], [-0.04, 0.0, -0.03], [-0.05, 0.03, -0.05], [-0.27, -0.07, -0.04], [-0.07, 0.05, 0.12], [-0.03, -0.09, -0.24], [-0.03, -0.09, 0.01], [-0.04, 0.01, -0.05], [0.01, 0.07, 0.09], [0.01, -0.09, -0.01], [0.0, -0.05, -0.09], [0.0, -0.01, 0.09], [-0.06, -0.04, -0.08]],
 "forces": [[-29.69, -6.34, -6.94], [-1.82, 4.55, -2.87], [5.27, 11.11, -3.11], [4.08, -7.75, 2.63], [-15.57, -3.54, 1.46], [5.31, 3.84, -1.63], [-0.55, -4.52, -3.08], [15.42, -18.73, 8.83], [-2.16, -1.28, -0.22], [0.01, 1.28, 3.18], [31.58, 1.23, 4.04], [-0.21, -0.36, -1.63], [-1.01, -0.56, 3.2], [-0.19, 2.33, 0.81], [2.56, 1.49, -1.37], [-0.25, -0.29, 0.8], [-1.09, 2.35, -0.15], [0.37, 1.26, 2.17], [-13.18, 13.68, -6.08], [1.1, 0.26, -0.04]],
 "work": [[0.22], [0.18], [0.97], [0.21], [2.06], [0.17], [0.48], [2.74], [-0.05], [0.06], [4.39], [0.1], [0.34], [0.1], [0.01], [-0.02], [0.11], [0.13], [0.34], [0.04]]}

Sum of the work: 12.58 eV. Energy above the relaxed shape: 11.80 eV